Deprotonation enthalpies, calculated (isolated molecules, 298.15 K, ±0.4 kcal/mol)

**OCC#CCF**

ion formed: atom | deprotonation enthalpy (kcal/mol)
- [O-]CC#CCF: O | 367.7

**OCC#CCO**

- [O-]CC#CCO: O | 367.7

**OCCC#CCC1CC1**

- [O-]CCC#CCC1CC1: O | 372.0

**SCC#CCC1CC1**

- [S-]CC#CCC1CC1: S | 348.9

**SCC#CCCl**

- [S-]CC#CCCl: S | 345.1

**acetonitrile, CC#N**

- [CH2-]C#N: C | 374.7

**CC(C)CC#N**

- CC(C)[CH-]C#N: C | 374.3

**CS(=O)CC#N**

- CS(=O)[CH-]C#N: C | 344.8
- [CH2-]S(=O)CC#N: C | 362.5